Bonds broken and formed (computed, isolated molecules, 298.15 K, bond dissociation enthalpies in kcal/mol, ±0.6 kcal/mol)

CC=CC(O)C(C)(C)C + water (O) -> CC(C)(C)C(O)C=CCO + hydrogen ([H][H]); broken C-H in CC=CC(O)C(C)(C)C 87.9, O-H in water (O) 118.6; formed C-O in CC(C)(C)C(O)C=CCO 79.4, H-H in hydrogen ([H][H]) 104.1; ΔH 206.5 - 183.5 = 23.0 kcal/mol

COC(=O)c1cccc(C)c1 + hydrogen peroxide (OO) -> Cc1cccc(C(=O)OCO)c1 + water (O); broken C-H in COC(=O)c1cccc(C)c1 99.1, O-O in hydrogen peroxide (OO) 50.1; formed C-O in Cc1cccc(C(=O)OCO)c1 100.5, H-O in water (O) 118.6; ΔH 149.2 - 219.1 = -69.9 kcal/mol

BrN1CCN(Cc2ccccc2)CC1 + water (O) -> ON1CCN(Cc2ccccc2)CC1 + hydrogen bromide (Br); broken N-Br in BrN1CCN(Cc2ccccc2)CC1 49.1, O-H in water (O) 118.6; formed N-O in ON1CCN(Cc2ccccc2)CC1 63.5, Br-H in hydrogen bromide (Br) 87.2; ΔH 167.7 - 150.7 = 17.0 kcal/mol

COc1ccc2nc(S(C)(=O)=O)[nH]c2c1 + hydrogen sulfide (S) -> CS(=O)(=O)c1nc2ccc(S)cc2[nH]1 + methanol (CO); broken C-O in COc1ccc2nc(S(C)(=O)=O)[nH]c2c1 102.2, S-H in hydrogen sulfide (S) 90.9; formed C-S in CS(=O)(=O)c1nc2ccc(S)cc2[nH]1 87.7, O-H in methanol (CO) 104.7; ΔH 193.1 - 192.4 = 0.7 kcal/mol